Distorted molecules, calculated positions (bohr) and forces (hartree/bohr, ±0.00018). Atoms in the order of the SMILES, hydrogens last

FC(F)(F)/C=C/C=C/C=C/c1ccc(Cl)cc1

Energy above the relaxed shape: 0.0241 hartree

atom	x (bohr)	y (bohr)	z (bohr)	Fx (hartree/bohr)	Fy (hartree/bohr)	Fz (hartree/bohr)
F1	-11.111	3.510	-5.894	0.0066	0.0125	0.0135
C2	-9.113	4.922	-5.025	-0.0099	-0.0135	-0.0268
F3	-9.699	5.981	-2.845	-0.0089	0.0053	-0.0014
F4	-8.833	6.748	-6.817	0.0014	-0.0061	0.0166
C5	-6.881	3.262	-4.837	0.0105	0.0000	-0.0377
C6	-5.513	3.027	-2.751	-0.0185	0.0153	0.0368
C7	-3.303	1.545	-2.537	0.0361	-0.0243	0.0173
C8	-1.969	1.173	-0.301	-0.0542	0.0430	-0.0107
C9	0.232	-0.232	-0.058	0.0335	-0.0023	0.0638
C10	1.555	-0.424	2.242	-0.0433	0.0057	-0.0567
C11	3.746	-1.901	2.678	0.0198	0.0103	0.0517
C12	4.979	-3.340	0.893	0.0019	-0.0070	-0.0460
C13	7.206	-4.653	1.365	-0.0132	0.0046	0.0047
C14	8.136	-4.514	3.812	0.0280	-0.0226	0.0048
Cl15	10.910	-6.232	4.533	-0.0081	0.0052	-0.0038
C16	7.024	-3.220	5.758	-0.0425	0.0383	-0.0005
C17	4.774	-1.769	5.183	0.0366	-0.0432	-0.0206
H18	-6.288	2.424	-6.679	-0.0066	0.0059	0.0190
H19	-6.253	3.984	-1.002	0.0118	-0.0103	-0.0188
H20	-2.615	0.577	-4.234	-0.0028	0.0039	0.0044
H21	-2.743	2.232	1.367	0.0106	-0.0138	-0.0136
H22	0.917	-1.109	-1.678	0.0121	-0.0168	-0.0258
H23	0.748	0.570	3.806	-0.0019	0.0044	0.0088
H24	4.204	-3.326	-1.082	0.0091	-0.0040	0.0224
H25	8.117	-5.817	-0.055	-0.0009	0.0047	0.0029
H26	7.793	-3.138	7.666	0.0004	-0.0041	-0.0083
H27	3.893	-0.776	6.698	-0.0076	0.0087	0.0039

NCBc1cccs1

Energy above the relaxed shape: 0.0108 hartree

atom	x (bohr)	y (bohr)	z (bohr)	Fx (hartree/bohr)	Fy (hartree/bohr)	Fz (hartree/bohr)
N1	-4.030	-4.926	-0.118	0.0496	0.0225	0.0198
C2	-2.998	-2.426	0.654	-0.0169	0.0097	-0.0100
B3	-0.769	-1.374	-1.009	-0.0115	-0.0077	0.0333
C4	1.002	0.674	-0.160	0.0133	0.0260	-0.0015
C5	2.892	1.872	-1.588	-0.0136	-0.0015	0.0395
C6	4.175	3.821	-0.273	0.0046	-0.0011	-0.0244
C7	3.203	4.205	2.043	-0.0125	0.0059	0.0367
S8	0.780	2.168	2.750	0.0069	0.0008	-0.0053
H9	-4.168	-4.961	-1.951	-0.0024	-0.0030	-0.0358
H10	-5.692	-5.225	0.579	-0.0379	-0.0054	0.0178
H11	-2.500	-2.445	2.644	0.0003	-0.0020	0.0041
H12	-4.448	-0.840	0.478	0.0096	-0.0131	0.0028
H13	-0.401	-2.249	-2.907	0.0048	-0.0136	-0.0373
H14	3.300	1.302	-3.420	0.0075	-0.0092	-0.0303
H15	5.692	4.954	-1.044	-0.0011	-0.0025	-0.0003
H16	3.761	5.578	3.483	-0.0006	-0.0058	-0.0090

N#C[C@](N)(C=O)Cc1ccc(N)cc1

Energy above the relaxed shape: 0.0141 hartree

atom	x (bohr)	y (bohr)	z (bohr)	Fx (hartree/bohr)	Fy (hartree/bohr)	Fz (hartree/bohr)
N1	-3.151	0.248	-8.601	-0.0001	0.0000	-0.0001
C2	-2.674	-0.112	-6.499	0.0001	0.0000	0.0002
C3	-2.133	-0.440	-3.787	0.0001	-0.0004	-0.0004
N4	-1.831	-3.096	-3.223	0.0000	0.0005	0.0000
C5	-4.334	0.833	-2.373	0.0005	-0.0002	0.0003
O6	-5.578	-0.247	-0.814	-0.0003	-0.0002	0.0001
C7	0.332	1.022	-3.173	-0.0010	0.0012	0.0002
C8	1.112	0.739	-0.458	-0.0034	0.0027	-0.0076
C9	0.191	2.362	1.406	0.0000	-0.0003	-0.0008
C10	0.856	2.063	3.922	-0.0039	0.0062	0.0047
C11	2.477	0.113	4.654	-0.0256	0.0362	0.0196
N12	3.238	-0.127	7.163	0.0024	-0.0027	-0.0033
C13	3.292	-1.357	2.748	0.0820	-0.0961	0.0362
C14	2.744	-1.192	0.286	-0.0214	0.0184	-0.0390
H15	-1.446	-3.264	-1.353	-0.0002	-0.0001	0.0000
H16	-3.489	-4.010	-3.511	0.0001	0.0000	0.0000
H17	-4.680	2.827	-2.878	-0.0001	0.0003	-0.0001
H18	0.042	3.008	-3.645	-0.0001	0.0000	-0.0002
H19	1.786	0.288	-4.428	0.0003	-0.0002	-0.0002
H20	-1.059	3.899	0.891	0.0001	-0.0001	0.0000
H21	0.129	3.355	5.330	-0.0008	0.0010	-0.0003
H22	2.014	0.580	8.434	-0.0003	0.0000	-0.0011
H23	3.828	-1.865	7.651	0.0004	-0.0010	-0.0003
H24	4.704	-3.010	3.330	-0.0303	0.0354	-0.0118
H25	3.495	-2.470	-1.124	0.0012	-0.0006	0.0039

C/C(O)=C/c1ccc(Cl)cc1

Energy above the relaxed shape: 0.2004 hartree

atom	x (bohr)	y (bohr)	z (bohr)	Fx (hartree/bohr)	Fy (hartree/bohr)	Fz (hartree/bohr)
C1	-3.513	5.880	0.306	-0.1805	-0.2942	0.1161
C2	-2.265	3.564	-0.481	0.0824	-0.1104	0.1437
O3	-1.773	3.144	-2.743	-0.1086	0.1310	-0.0939
C4	-1.099	1.659	1.186	-0.0650	0.0686	0.0322
C5	0.211	-0.747	0.455	0.0052	0.0837	0.0395
C6	-0.420	-2.056	-1.622	0.0755	-0.0901	0.0214
C7	1.190	-4.401	-1.949	-0.0619	0.0579	-0.0082
C8	3.053	-5.019	-0.327	0.0007	0.0183	-0.0109
Cl9	5.045	-7.338	-1.236	0.0153	-0.0242	0.0014
C10	3.726	-3.374	1.649	0.0842	-0.0438	0.0127
C11	2.467	-1.197	1.926	-0.0074	0.0320	0.0606
H12	-5.347	5.638	-0.357	-0.0336	0.0196	-0.0292
H13	-2.675	7.224	0.118	0.1668	0.2872	-0.0523
H14	-4.090	5.668	2.467	0.0248	0.0031	-0.0395
H15	-0.721	2.073	-3.345	0.0979	-0.1048	-0.0321
H16	-1.560	2.159	3.346	0.0191	-0.0200	-0.0490
H17	-2.085	-1.904	-2.614	-0.0313	0.0089	-0.0232
H18	0.649	-5.438	-3.563	0.0049	-0.0191	-0.0129
H19	5.792	-3.993	2.619	-0.0653	0.0248	-0.0189
H20	3.087	0.091	3.758	-0.0232	-0.0284	-0.0577